Calculated molecules in contact (gas phase, best geometry found, against the relaxed molecules far apart, ±0.4 kJ/mol)

| pair | energy gained on contact (kJ/mol) | closest contact |
| --- | --- | --- |
| CC(N)N with CBr (bromomethane) | 19 | N···H 2.43 Å |
| ON1CC1 with O (water) | 33 | H···H 1.98 Å |
| CC(=O)Br with C#C (acetylene) | 11 | O···H 2.40 Å |
| C[C@@](N)(O)CCl with CC (ethane) | 5 | H···H 2.25 Å |
| C=C(C)CCO with N (ammonia) | 21 | H···N 1.96 Å |
| NC/C=C/C[SiH3] with C (methane) | 7 | H···H 2.43 Å |
| [SiH3]C/C=C/Cl with OC=O | 16 | Cl···H 2.39 Å |
| CC(=N)N(C)C with CCO (ethanol) | 38 | N···H 1.90 Å |